## Calculated enthalpies of isomers of C4H6F3NS (gas phase, 298.15 K, ±0.4 kcal/mol)

isomer: enthalpy above the lowest of these (kcal/mol)
CSC(=N)CC(F)(F)F: 0.0
FC(F)(F)[C@H]1CCSN1: 5.5
FC(F)(F)C/N=C/CS: 8.8
FC(F)(F)C/C=N/CS: 9.1
CS[C@H]1N[C@@H]1C(F)(F)F: 22.8
CS[N@]1C[C@H]1C(F)(F)F: 33.3